**Effects of one substituent (calculated, gas phase, 298.15 K, ±0.02 eV)**

Bond dissociation enthalpy:

| substituent | molecule | product | bond dissociation enthalpy (eV) |
| --- | --- | --- | --- |
| 4-methoxyphenyl | COc1ccc(CCc2ccncc2)cc1 | COc1ccc([CH]Cc2ccncc2)cc1 + [H] | 3.849 |
| formyl | O=CCCc1ccncc1 | O=C[CH]Cc1ccncc1 + [H] | 3.938 |
| amino | NCCc1ccncc1 | N[CH]Cc1ccncc1 + [H] | 3.993 |
| carboxy | O=C(O)CCc1ccncc1 | O=C(O)[CH]Cc1ccncc1 + [H] | 4.097 |
| hydroxy | OCCc1ccncc1 | O[CH]Cc1ccncc1 + [H] | 4.156 |
| chloro | ClCCc1ccncc1 | Cl[CH]Cc1ccncc1 + [H] | 4.251 |
| aminomethyl | NCCCc1ccncc1 | NC[CH]Cc1ccncc1 + [H] | 4.315 |
| hydroxymethyl | OCCCc1ccncc1 | OC[CH]Cc1ccncc1 + [H] | 4.349 |
| methylsulfonyl | CS(=O)(=O)CCc1ccncc1 | CS(=O)(=O)[CH]Cc1ccncc1 + [H] | 4.355 |
| H | CCc1ccncc1 | [CH2]Cc1ccncc1 + [H] | 4.420 |
| trifluoromethyl | FC(F)(F)CCc1ccncc1 | FC(F)(F)[CH]Cc1ccncc1 + [H] | 4.452 |

| substituent | molecule | product | bond dissociation enthalpy (eV) |
| --- | --- | --- | --- |
| carbamoyl | NCc1ccc(C(N)=O)cc1 | NCc1c[c]c(C(N)=O)cc1 + [H] | 4.786 |
| cyclopropyl | NCc1ccc(C2CC2)cc1 | NCc1c[c]c(C2CC2)cc1 + [H] | 4.858 |
| 4-methoxyphenyl | COc1ccc(-c2ccc(CN)cc2)cc1 | COc1ccc(-c2[c]cc(CN)cc2)cc1 + [H] | 4.864 |
| methyl | Cc1ccc(CN)cc1 | Cc1[c]cc(CN)cc1 + [H] | 4.866 |
| methylsulfinyl | CS(=O)c1ccc(CN)cc1 | CS(=O)c1[c]cc(CN)cc1 + [H] | 4.872 |
| acetamido | CC(=O)Nc1ccc(CN)cc1 | CC(=O)Nc1[c]cc(CN)cc1 + [H] | 4.896 |
| amino | NCc1ccc(N)cc1 | NCc1c[c]c(N)cc1 + [H] | 4.900 |
| acetoxy | CC(=O)Oc1ccc(CN)cc1 | CC(=O)Oc1[c]cc(CN)cc1 + [H] | 4.929 |
| bromo | NCc1ccc(Br)cc1 | NCc1c[c]c(Br)cc1 + [H] | 4.930 |
| methylsulfonyl | CS(=O)(=O)c1ccc(CN)cc1 | CS(=O)(=O)c1[c]cc(CN)cc1 + [H] | 4.945 |
| cyano | N#Cc1ccc(CN)cc1 | N#Cc1[c]cc(CN)cc1 + [H] | 4.949 |
| chloro | NCc1ccc(Cl)cc1 | NCc1c[c]c(Cl)cc1 + [H] | 4.958 |

Proton affinity:

| substituent | molecule | product | proton affinity (eV) |
| --- | --- | --- | --- |
| cyano | N#CC(N)C(=O)NCC(N)=O | N#CC(N)C(=[OH+])NCC(N)=O | 9.294 |
| hydroxy | NC(=O)CNC(=O)C(N)O | NC(=O)CNC(=[OH+])C(N)O | 9.388 |
| trifluoromethyl | NC(=O)CNC(=O)C(N)C(F)(F)F | NC(=O)CNC(=[OH+])C(N)C(F)(F)F | 9.416 |
| methoxy | COC(N)C(=O)NCC(N)=O | COC(N)C(=[OH+])NCC(N)=O | 9.559 |
| ethynyl | C#CC(N)C(=O)NCC(N)=O | C#CC(N)C(=[OH+])NCC(N)=O | 9.636 |
| methoxycarbonyl | COC(=O)C(N)C(=O)NCC(N)=O | COC(=O)C(N)C(=[OH+])NCC(N)=O | 9.647 |
| phenoxy | NC(=O)CNC(=O)C(N)Oc1ccccc1 | NC(=O)CNC(=[OH+])C(N)Oc1ccccc1 | 9.665 |
| amino | NC(=O)CNC(=O)C(N)N | NC(=O)CNC(=[OH+])C(N)N | 9.703 |
| isopropyl | CC(C)C(N)C(=O)NCC(N)=O | CC(C)C(N)C(=[OH+])NCC(N)=O | 9.728 |
| benzyl | NC(=O)CNC(=O)C(N)Cc1ccccc1 | NC(=O)CNC(=[OH+])C(N)Cc1ccccc1 | 9.743 |
| tert-butyl | CC(C)(C)C(N)C(=O)NCC(N)=O | CC(C)(C)C(N)C(=[OH+])NCC(N)=O | 9.776 |
| phenyl | NC(=O)CNC(=O)C(N)c1ccccc1 | NC(=O)CNC(=[OH+])C(N)c1ccccc1 | 9.800 |